**Calculated heats of reaction (isolated molecules, 298.15 K, machine-learned potential, ±0.02 eV)**

reaction,reaction enthalpy (eV)
COC(=O)C=CC=N + [H][H] = COC(=O)CCC=N,-1.188
COC(=O)C=CC=N + Br = COC(=O)CC(Br)C=N,-0.603
COC(=O)C=CC=N + Cl = COC(=O)C(Cl)CC=N,-0.420
COC(=O)C=CC=N + [H][H] = COC(=O)C=CCN,-0.913
CN(C)C=CP + Br = CN(C)C(Br)CP,-0.825
CN(C)C=CP + ClCl = CN(C=CP)CCl + Cl,-1.431
CN(C)C=CP + Cl = CN(C)C(Cl)CP,-0.690
CN(C)C=CP + [H][H] = CN(C)CCP,-1.026
CNC1CC(O)SCN1 = CNC1C=CSCN1 + O,0.440
CNC1CC(O)SCN1 + ClCl = CNC1(Cl)CC(O)SCN1 + Cl,-1.512
CNC1CC(O)SCN1 + OO = CNC1CC(O)S(=O)CN1 + O,-2.168
CNC1CC(O)SCN1 + ClCl = OC1CC(NCCl)NCS1 + Cl,-1.207
N#CC1CC(CN)CO1 + ClCl = N#CC1OCC(CN)C1Cl + Cl,-1.219
N#CC1CC(CN)CO1 + O = NCC1COC(C(N)=O)C1,-0.967
N#CC1CC(CN)CO1 + ClCl = N#CC1CC(Cl)(CN)CO1 + Cl,-1.356
N#CC1CC(CN)CO1 + C = C#N + CC1CC(CN)CO1,0.216
C=CCC(O)C[N+](=O)[O-] = C=CCC(=O)C[N+](=O)[O-] + [H][H],0.870
C=CCC(O)C[N+](=O)[O-] + C = C=CCC + O=[N+]([O-])CCO,0.295
C=CCC(O)C[N+](=O)[O-] + Cl = CC(Cl)CC(O)C[N+](=O)[O-],-0.754
C=CCC(O)C[N+](=O)[O-] + [H][H] = CCCC(O)C[N+](=O)[O-],-1.312
O=[N+]([O-])OCC1CO1 + ClCl = O=[N+]([O-])OC(Cl)C1CO1 + Cl,-1.194
O=[N+]([O-])OCC1CO1 + O = O=[N+]([O-])OCC(O)CO,-1.018
O=[N+]([O-])OCC1CO1 + O = OCC1CO1 + O[N+](=O)[O-],0.126
O=[N+]([O-])OCC1CO1 + C = CC1CO1 + CO[N+](=O)[O-],0.103
Clc1coc(Br)n1 + O[N+](=O)[O-] = O=[N+]([O-])c1oc(Br)nc1Cl + O,-0.828
Clc1coc(Br)n1 + ClCl = Clc1nc(Br)oc1Cl + Cl,-1.055
Clc1coc(Br)n1 + Cl = Clc1coc(Cl)n1 + Br,0.021
CP(C)COS(=O)(=O)O + O = CP(C)CO + O=S(=O)(O)O,0.271
CP(C)COS(=O)(=O)O + ClCl = CP(CCl)COS(=O)(=O)O + Cl,-1.122
CP(C)COS(=O)(=O)O + ClCl = CP(C)C(Cl)OS(=O)(=O)O + Cl,-1.202
COc1cc(O)no1 + O[N+](=O)[O-] = COc1onc(O)c1[N+](=O)[O-] + O,-1.129
COc1cc(O)no1 + ClCl = Oc1cc(OCCl)on1 + Cl,-1.214
COc1cc(O)no1 + ClCl = COc1onc(O)c1Cl + Cl,-0.979
O=C(CO)NO + C = CCO + O=CNO,0.382
O=C(CO)NO + O = NO + O=C(O)CO,0.094
O=C(CO)NO = O=CC(=O)NO + [H][H],0.942
O=C(CO)NO + ClCl = O=C(NO)C(O)Cl + Cl,-1.347
CCNC(=O)OCSC + C = CC + CNC(=O)OCSC,0.250
CCNC(=O)OCSC + ClCl = CSCOC(=O)NCCCl + Cl,-1.215
CCNC(=O)OCSC + O = CCNC(=O)O + CSCO,0.076
CCNC(=O)OCSC + OO = CCNC(=O)OCS(C)=O + O,-2.136
CSC=CN=[N+]=[N-] + Br = CSC(Br)CN=[N+]=[N-],-0.550
CSC=CN=[N+]=[N-] + O = CSCC(O)N=[N+]=[N-],-0.588
CSC=CN=[N+]=[N-] + Cl = CSCC(Cl)N=[N+]=[N-],-0.487
CSC=CN=[N+]=[N-] + ClCl = [N-]=[N+]=NC=CSCCl + Cl,-1.159